Bond dissociation enthalpy by substituent, calculated (gas phase, 298.15 K, machine-learned potential, ±0.02 eV)

substituent: molecule | product | bond dissociation enthalpy (eV)
- cyano: CC(=O)OCC(C)CC#N | CC(=O)OC[CH]CC#N + [CH3] | 3.967
- chloro: CC(=O)OCC(C)CCl | CC(=O)OC[CH]CCl + [CH3] | 3.876
- acetamido: CC(=O)NCC(C)COC(C)=O | CC(=O)NC[CH]COC(C)=O + [CH3] | 3.840
- dimethylamino: CC(=O)OCC(C)CN(C)C | CC(=O)OC[CH]CN(C)C + [CH3] | 3.897
- methyl: CCC(C)COC(C)=O | CC[CH]COC(C)=O + [CH3] | 3.873
- vinyl: C=CCC(C)COC(C)=O | C=CC[CH]COC(C)=O + [CH3] | 3.894
- bromo: CC(=O)OCC(C)CBr | CC(=O)OC[CH]CBr + [CH3] | 3.805
- tert-butyl: CC(=O)OCC(C)CC(C)(C)C | CC(=O)OC[CH]CC(C)(C)C + [CH3] | 3.763
- acetoxy: CC(=O)OCC(C)COC(C)=O | CC(=O)OC[CH]COC(C)=O + [CH3] | 3.920
- formyl: CC(=O)OCC(C)CC=O | CC(=O)OC[CH]CC=O + [CH3] | 3.870
- methylthio: CSCC(C)COC(C)=O | CSC[CH]COC(C)=O + [CH3] | 3.783
- mercapto: CC(=O)OCC(C)CS | CC(=O)OC[CH]CS + [CH3] | 3.856